Proton affinities, computed (gas phase, 298.15 K, machine-learned potential, ±2 kJ/mol)

O=CCNC(=O)NCF

| ion formed | atom | proton affinity (kJ/mol) |
| --- | --- | --- |
| O=CCNC(=[OH+])NCF | O | 881 |

COC(N)C(=O)NCCC#N

| ion formed | atom | proton affinity (kJ/mol) |
| --- | --- | --- |
| COC([NH3+])C(=O)NCCC#N | N | 935 |
| COC(N)C(=[OH+])NCCC#N | O | 913 |
| C[OH+]C(N)C(=O)NCCC#N | O | 878 |
| COC(N)C(=O)NCCC#[NH+] | N | 809 |

O=C(OC[N+](=O)[O-])c1cccc(C(F)(F)F)c1

| ion formed | atom | proton affinity (kJ/mol) |
| --- | --- | --- |
| O=[N+]([O-])COC(=[OH+])c1cccc(C(F)(F)F)c1 | O | 787 |

C=Cc1cccc2ccc(C=O)cc12

| ion formed | atom | proton affinity (kJ/mol) |
| --- | --- | --- |
| C=Cc1cccc2ccc(C=[OH+])cc12 | O | 864 |